Calculated bond lengths and angles of CC(=O)[C@H]1SC[C@H](P(C)C)C[C@H]1S(=O)(=O)c1cc(/C=N/O)sn1 (isolated molecules, atoms numbered as in the SMILES, hydrogens last)

| bond | length (Å) |
| --- | --- |
| C1-C2 | 1.501 |
| C2=O3 | 1.215 |
| C2-C4 | 1.522 |
| C4-S5 | 1.824 |
| S5-C6 | 1.809 |
| C6-C7 | 1.527 |
| C7-P8 | 1.867 |
| P8-C9 | 1.839 |
| P8-C10 | 1.837 |
| C7-C11 | 1.537 |
| C11-C12 | 1.529 |
| C12-S13 | 1.794 |
| S13=O14 | 1.430 |
| S13=O15 | 1.434 |
| S13-C16 | 1.772 |
| C16:C17 | 1.413 |
| C17:C18 | 1.374 |
| C18-C19 | 1.451 |
| C19=N20 | 1.278 |
| N20-O21 | 1.387 |
| C18:S22 | 1.712 |
| S22:N23 | 1.639 |
| C12-C4 | 1.527 |
| N23:C16 | 1.316 |

| angle | value (degrees) |
| --- | --- |
| C1-C2-O3 | 122.8 |
| C1-C2-C4 | 115.3 |
| O3-C2-C4 | 121.9 |
| C2-C4-S5 | 104.8 |
| C2-C4-C12 | 118.3 |
| S5-C4-C12 | 109.5 |
| C4-S5-C6 | 97.9 |
| S5-C6-C7 | 113.3 |
| C6-C7-P8 | 113.6 |
| C6-C7-C11 | 111.1 |
| P8-C7-C11 | 110.3 |
| C7-P8-C9 | 97.8 |
| C7-P8-C10 | 99.6 |
| C9-P8-C10 | 98.6 |